## Calculated proton affinities (gas phase, 298.15 K, ±2 kJ/mol)

### COP(=O)(OC)OCCC#N

| ion formed | atom | proton affinity (kJ/mol) |
| --- | --- | --- |
| COP(=[OH+])(OC)OCCC#N | O | 899.3 |
| COP(=O)(OC)OCCC#[NH+] | N | 815.6 |
| COP(=O)(OCCC#N)[OH+]C | O | 805.2 |
| COP(=O)(OC)[OH+]CCC#N | O | 752.7 |

### COP(=O)(OC)OCCCl

| ion formed | atom | proton affinity (kJ/mol) |
| --- | --- | --- |
| COP(=[OH+])(OC)OCCCl | O | 895.6 |
| COP(=O)(OCCCl)[OH+]C | O | 797.0 |
| COP(=O)(OC)[OH+]CCCl | O | 777.2 |

### COP(=O)(OC)OCCF

| ion formed | atom | proton affinity (kJ/mol) |
| --- | --- | --- |
| COP(=[OH+])(OC)OCCF | O | 898.0 |
| COP(=O)(OCCF)[OH+]C | O | 799.7 |
| COP(=O)(OC)[OH+]CCF | O | 767.3 |

### COP(=O)(OC)OCCO

| ion formed | atom | proton affinity (kJ/mol) |
| --- | --- | --- |
| COP(=[OH+])(OC)OCCO | O | 920.4 |
| COP(=O)(OCCO)[OH+]C | O | 822.4 |
| COP(=O)(OC)[OH+]CCO | O | 786.6 |